## Reaction energies (calculated, isolated molecules, 298.15 K, ±0.5 to 1 kcal/mol)

reaction	reaction enthalpy (kcal/mol)
CCC1=CC1[Si](C)(C)C + Br = CCC1C(Br)C1[Si](C)(C)C	-40.7
CCC1=CC1[Si](C)(C)C + [H][H] = CCC1CC1[Si](C)(C)C	-54.1
CCC1=CC1[Si](C)(C)C + Cl = CCC1(Cl)CC1[Si](C)(C)C	-40.9
CCC1=CC1[Si](C)(C)C + O = CCC1(O)CC1[Si](C)(C)C	-36.9
CCC1=CC1[Si](C)(C)C + Cl = CCC1C(Cl)C1[Si](C)(C)C	-39.0
CCC1=CC1[Si](C)(C)C + ClCl = CC(Cl)C1=CC1[Si](C)(C)C + Cl	-29.8
CCC1=CC1[Si](C)(C)C + ClCl = CCC1=CC1(Cl)[Si](C)(C)C + Cl	-38.2
CCC1=CC1[Si](C)(C)C + O = CCC1C(O)C1[Si](C)(C)C	-34.2
O=C(O)C(=O)CCC(=O)C(=O)O + O = O=C(O)C(=O)CCC(O)(O)C(=O)O	-7.6
O=C(O)C(=O)CCC(=O)C(=O)O = O=CCCC(=O)C(=O)O + O=C=O	-8.4
O=C(O)C(=O)CCC(=O)C(=O)O + C = CC(=O)O + O=CCCC(=O)C(=O)O	0.6
O=C(O)C(=O)CCC(=O)C(=O)O + CO = COC(O)(CCC(=O)C(=O)O)C(=O)O	-11.8
O=C(O)C(=O)CCC(=O)C(=O)O + CO = COC(=O)C(=O)CCC(=O)C(=O)O + O	-3.6
O=C(O)C(=O)CCC(=O)C(=O)O + [H][H] = O=C(O)C(=O)CCC(O)C(=O)O	-21.0
O=C(O)C(=O)CCC(=O)C(=O)O + ClCl = O=C(O)C(=O)CC(Cl)C(=O)C(=O)O + Cl	-23.8
O=C(O)C(=O)CCC(=O)C(=O)O + C#N = N#CC(O)(CCC(=O)C(=O)O)C(=O)O	-11.9
Oc1cc(C2CC2)n[nH]1 + ClCl = Oc1[nH]nc(C2CC2)c1Cl + Cl	-27.5
Oc1cc(C2CC2)n[nH]1 + [H][H] = CC(C)c1cc(O)[nH]n1	-37.0
Oc1cc(C2CC2)n[nH]1 + O[N+](=O)[O-] = O=[N+]([O-])c1c(C2CC2)n[nH]c1O + O	-35.7
Oc1cc(C2CC2)n[nH]1 + ClCl = Oc1cc(C2(Cl)CC2)n[nH]1 + Cl	-29.0
Oc1cc(C2CC2)n[nH]1 + [H][H] = CCCc1cc(O)[nH]n1	-35.9
Oc1cc(C2CC2)n[nH]1 + ClCl = Oc1cc(C2CC2Cl)n[nH]1 + Cl	-28.9
O=C1C=CC(=O)C(S)=C1 + C#N = N#CC1(O)C=CC(=O)C(S)=C1	-2.5
O=C1C=CC(=O)C(S)=C1 + NO = O=C1C=CC(=NO)C=C1S + O	-16.9
O=C1C=CC(=O)C(S)=C1 + O = O=C1C=CC(O)(O)C=C1S	1.3
O=C1C=CC(=O)C(S)=C1 + CO = COC1(O)C=CC(=O)C=C1S	-3.5
O=C1C=CC(=O)C(S)=C1 + Br = O=C1C=CC(=O)C(S)(Br)C1	-4.7
O=C1C=CC(=O)C(S)=C1 + O = O=C1C=CC(=O)C(O)(S)C1	-4.4
O=C1C=CC(=O)C(S)=C1 + BrBr = O=C1C=C(S)C(=O)C(Br)C1Br	-19.3
O=C1C=CC(=O)C(S)=C1 + O = O=C1C=C(S)C(=O)C(O)C1	-6.9
COC(=O)CC(N)C=O + C#N = COC(=O)CC(N)C(O)C#N	-15.4
COC(=O)CC(N)C=O + ClCl = COC(=O)CC(N)(Cl)C=O + Cl	-33.7
COC(=O)CC(N)C=O + C = CC=O + COC(=O)CCN	4.3
COC(=O)CC(N)C=O + ClCl = NC(C=O)CC(=O)OCCl + Cl	-26.9
COC(=O)CC(N)C=O + CO = COC(=O)CC(N)C(O)OC	-13.4
COC(=O)CC(N)C=O + NO = COC(=O)CC(N)C=NO + O	-12.6
COC(=O)CC(N)C=O + O = COC(=O)CC(N)C(O)O	-11.1
COC(=O)CC(N)C=O + O = CO + NC(C=O)CC(=O)O	5.1
C#CC1CCC(C)NC1 + [H][H] = C=CC1CCC(C)NC1	-38.7
C#CC1CCC(C)NC1 + C = C#C + CC1CCC(C)NC1	6.9
C#CC1CCC(C)NC1 + ClCl = C#CC1CCC(C)(Cl)NC1 + Cl	-33.5
C#CC1CCC(C)NC1 + ClCl = C#CC1CNC(C)C(Cl)C1 + Cl	-31.3
NCn1cccc1 + ClCl = NCn1ccc(Cl)c1 + Cl	-27.4
NCn1cccc1 + ClCl = NC(Cl)n1cccc1 + Cl	-30.1
NCn1cccc1 + O[N+](=O)[O-] = NCn1cccc1[N+](=O)[O-] + O	-30.7
NCn1cccc1 + O[N+](=O)[O-] = NCn1ccc([N+](=O)[O-])c1 + O	-31.4
NCn1cccc1 + ClCl = NCn1cccc1Cl + Cl	-28.1
CC(C)(C)N1CC(Cc2ccccc2)CC1=O + O[N+](=O)[O-] = CC(C)(C)N1CC(Cc2ccccc2[N+](=O)[O-])CC1=O + O	-27.9
CC(C)(C)N1CC(Cc2ccccc2)CC1=O + ClCl = CC(C)(C)N1CC(Cc2ccc(Cl)cc2)CC1=O + Cl	-29.3
CC(C)(C)N1CC(Cc2ccccc2)CC1=O + ClCl = CC(C)(C)N1CC(Cl)(Cc2ccccc2)CC1=O + Cl	-31.5
CC(C)(C)N1CC(Cc2ccccc2)CC1=O + ClCl = CC(C)(C)N1CC(Cc2ccccc2Cl)CC1=O + Cl	-30.1
CC(C)(C)N1CC(Cc2ccccc2)CC1=O + C = CC1CC(=O)N(C(C)(C)C)C1 + Cc1ccccc1	3.8
CC(C)(C)N1CC(Cc2ccccc2)CC1=O + O[N+](=O)[O-] = CC(C)(C)N1CC(Cc2cccc([N+](=O)[O-])c2)CC1=O + O	-30.3
CC(C)(C)N1CC(Cc2ccccc2)CC1=O + ClCl = CC(C)(C)N1C(=O)CC(Cc2ccccc2)C1Cl + Cl	-34.2
CSc1cn[nH]c1C(F)OC1(CCO)COC(Cl)C1 + OO = CS(=O)c1cn[nH]c1C(F)OC1(CCO)COC(Cl)C1 + O	-48.4
CSc1cn[nH]c1C(F)OC1(CCO)COC(Cl)C1 = CSc1cn[nH]c1C(F)OC1(CCO)C=COC1 + Cl	13.8
CSc1cn[nH]c1C(F)OC1(CCO)COC(Cl)C1 + O = CSc1cn[nH]c1C(F)OC1(CCO)COC(O)C1 + Cl	1.7
CSc1cn[nH]c1C(F)OC1(CCO)COC(Cl)C1 + ClCl = CSc1c(Cl)n[nH]c1C(F)OC1(CCO)COC(Cl)C1 + Cl	-26.5
CSc1cn[nH]c1C(F)OC1(CCO)COC(Cl)C1 + C = CCC1(OC(F)c2[nH]ncc2SC)COC(Cl)C1 + CO	7.1
CSc1cn[nH]c1C(F)OC1(CCO)COC(Cl)C1 = C=CC1(OC(F)c2[nH]ncc2SC)COC(Cl)C1 + O	12.4
CSc1cn[nH]c1C(F)OC1(CCO)COC(Cl)C1 + ClCl = CSc1cn[nH]c1C(F)OC1(CC(O)Cl)COC(Cl)C1 + Cl	-31.3
CSc1cn[nH]c1C(F)OC1(CCO)COC(Cl)C1 + ClCl = CSc1cn[nH]c1C(F)(Cl)OC1(CCO)COC(Cl)C1 + Cl	-22.2
O=Cc1cc(F)co1 + O[N+](=O)[O-] = O=Cc1occ(F)c1[N+](=O)[O-] + O	-18.5
O=Cc1cc(F)co1 + O = OC(O)c1cc(F)co1	-3.6
O=Cc1cc(F)co1 + C = C=O + Cc1cc(F)co1	9.2
O=Cc1cc(F)co1 + ClCl = O=Cc1cc(F)c(Cl)o1 + Cl	-25.0
O=Cc1cc(F)co1 + ClCl = O=Cc1occ(F)c1Cl + Cl	-23.0
O=Cc1cc(F)co1 + [H][H] = OCc1cc(F)co1	-15.6
O=Cc1cc(F)co1 + O[N+](=O)[O-] = O=Cc1cc(F)c([N+](=O)[O-])o1 + O	-20.4
O=Cc1cc(F)co1 + OO = O=C(O)c1cc(F)co1 + O	-85.7
OC12CCCCC1CCCS2 + ClCl = OC12CC(Cl)CCC1CCCS2 + Cl	-29.3
OC12CCCCC1CCCS2 + ClCl = OC12CCCCC1CCC(Cl)S2 + Cl	-28.5
OC12CCCCC1CCCS2 = C1=C2SCCCC2CCC1 + O	12.4
OC12CCCCC1CCCS2 = C1CCC2=C(C1)CCCS2 + O	10.5
OC12CCCCC1CCCS2 + OO = O=S1CCCC2CCCCC21O + O	-54.0
COCC(OC(C)=O)OC(C)=O + O = CC(=O)O + COCC(O)OC(C)=O	-2.3
COCC(OC(C)=O)OC(C)=O + C = CC + COCC(OC=O)OC(C)=O	11.0
COCC(OC(C)=O)OC(C)=O + ClCl = COCC(OC(C)=O)OC(=O)CCl + Cl	-22.3
COCC(OC(C)=O)OC(C)=O + ClCl = CC(=O)OC(COCCl)OC(C)=O + Cl	-32.0
COCC(OC(C)=O)OC(C)=O + C = CC(=O)OC(C)OC(C)=O + COC	2.8